## Electron affinities of radicals, calculated (gas phase, 298.15 K, ±2 kJ/mol)

radical: anion | electron affinity (kJ/mol)
NC(=O)[CH]C=CCc1ccccc1: NC(=O)[CH-]C=CCc1ccccc1 | 161.6
N#C[CH]CCCBr: N#C[CH-]CCCBr | 162.3
O=CC1[N]CCCCC1OC(=O)c1ncon1: O=CC1[N-]CCCCC1OC(=O)c1ncon1 | 182.9
[O]CCC1CSCO1: [O-]CCC1CSCO1 | 214.8
[CH2]C(=O)Nc1cccc(S(=O)(=O)NCCC)c1: [CH2-]C(=O)Nc1cccc(S(=O)(=O)NCCC)c1 | 221.3
[NH]C(=O)CC=CCc1ccccc1: [NH-]C(=O)CC=CCc1ccccc1 | 288.8
CCC[N]S(=O)(=O)c1cccc(NC(C)=O)c1: CCC[N-]S(=O)(=O)c1cccc(NC(C)=O)c1 | 309.9
CCCNS(=O)(=O)c1cccc([N]C(C)=O)c1: CCCNS(=O)(=O)c1cccc([N-]C(C)=O)c1 | 312.1
[C]#CCc1ccncn1: [C-]#CCc1ccncn1 | 322.8